## Binding of pairs of molecules, calculated (isolated molecules, best geometry found, against the relaxed molecules far apart, ±0.4 kJ/mol)

pair,binding energy (kJ/mol),closest contact
C#CCC(C)=O with C#C,15,O···H 2.22 Å
[C-]#[N+]CCC#N with OC=O,40,N···H 1.98 Å